# Bonds broken and formed, calculated (isolated molecules, 298.15 K, bond dissociation enthalpies in kcal/mol, machine-learned potential, ±0.6 kcal/mol)

C#Cc1cc(Cc2ccccc2)nc(C(C)C)n1 + Br -> C#CBr + CC(C)c1nccc(Cc2ccccc2)n1: ΔH 17.7 kcal/mol
  broken: C-C in C#Cc1cc(Cc2ccccc2)nc(C(C)C)n1 131.9, Br-H in Br 87.2
  formed: C-Br in C#CBr 95.3, C-H in CC(C)c1nccc(Cc2ccccc2)n1 106.1

C#Cc1cc(S)nc(C(C)C)n1 + ClCl -> CC(C)c1nc(S)cc(Cl)n1 + C#CCl: ΔH -12.0 kcal/mol
  broken: C-C in C#Cc1cc(S)nc(C(C)C)n1 132.2, Cl-Cl in ClCl 57.8
  formed: C-Cl in CC(C)c1nc(S)cc(Cl)n1 92.4, C-Cl in C#CCl 109.6

C#Cc1cc(SC)nc(C=C)n1 + ClCl -> C#Cc1cc(SCCl)nc(C=C)n1 + Cl: ΔH -25.5 kcal/mol
  broken: C-H in C#Cc1cc(SC)nc(C=C)n1 95.2, Cl-Cl in ClCl 57.8
  formed: C-Cl in C#Cc1cc(SCCl)nc(C=C)n1 75.5, H-Cl in Cl 103.0